Proton affinities (calculated, gas phase, 298.15 K, ±2 kJ/mol):

Nc1coc(Br)n1

ion formed: atom; proton affinity (kJ/mol)
Nc1coc(Br)[nH+]1: N; 879

Nc1coc(C(F)(F)F)n1

Nc1coc(C(F)(F)F)[nH+]1: N; 847